## Geometry and vibrations (calculated, isolated molecules, Å, at the energy minimum)

### C1CN[C@@H]2CCC[C@@]23CCOC[C@@H]3C1, C12H21NO

Frequencies (harmonic, cm-1): 84, 114, 121, 149, 216, 259, 275, 288, 297, 349, 360, 379, 414, 453, 487, 514, 556, 608, 619, 700, 736, 758, 792, 802, 844, 865, 891, 914, 926, 935, 959, 992, 1011, 1020, 1027, 1040, 1055, 1075, 1093, 1099, 1115, 1136, 1168, 1171, 1189, 1192, 1222, 1238, 1244, 1251, 1260, 1271, 1290, 1305, 1314, 1322, 1329, 1334, 1342, 1364, 1370, 1374, 1386, 1390, 1397, 1402, 1424, 1427, 1474, 1481, 1483, 1490, 1500, 1502, 1504, 1511, 1516, 1524, 2940, 2968, 2971, 2988, 2996, 3023, 3028, 3035, 3053, 3062, 3066, 3075, 3079, 3080, 3091, 3094, 3101, 3106, 3111, 3129, 3547
Zero-point energy: 848 kJ/mol
Entropy at 298.15 K (vibrations below 60 cm^-1 counted as 60): 441.5 J/(mol K)
Rotational constants (GHz): 0.921, 0.728, 0.492

35
C1CN[C@@H]2CCC[C@@]23CCOC[C@@H]3C1 C12H21NO
C 1.00 1.00 -2.55
C 1.26 -0.50 -2.37
N 0.14 -1.20 -1.76
C 0.28 -1.40 -0.32
C -0.74 -2.44 0.16
C -1.99 -1.64 0.59
C -1.61 -0.16 0.44
C -0.07 -0.14 0.49
C 0.40 -0.35 1.94
C 0.18 0.88 2.81
O 0.82 2.02 2.27
C 0.33 2.30 0.97
C 0.59 1.16 -0.02
C 0.17 1.61 -1.42
H 0.47 1.16 -3.49
H 1.96 1.51 -2.63
H 1.47 -0.94 -3.34
H 2.17 -0.64 -1.76
H 0.04 -2.11 -2.19
H 1.31 -1.71 -0.08
H -0.96 -3.16 -0.63
H -0.33 -3.01 1.00
H -2.25 -1.88 1.62
H -2.86 -1.89 -0.02
H -1.95 0.19 -0.54
H -2.08 0.47 1.19
H 1.47 -0.58 1.93
H -0.11 -1.20 2.40
H -0.89 1.08 2.93
H 0.61 0.73 3.80
H -0.75 2.52 1.01
H 0.85 3.20 0.64
H 1.67 1.00 -0.01
H -0.88 1.39 -1.59
H 0.27 2.70 -1.48

### CP(C)[C@@H]1CC[C@@H]2CCNCCC[C@@]21C(=O)c1nnno1, C14H23N4O2P

Frequencies (harmonic, cm-1): 33, 39, 51, 68, 98, 108, 123, 140, 172, 179, 190, 208, 213, 221, 242, 254, 259, 280, 287, 306, 332, 346, 353, 378, 392, 422, 482, 517, 546, 603, 636, 652, 661, 686, 690, 710, 722, 751, 776, 805, 807, 829, 837, 840, 870, 879, 899, 912, 932, 932, 963, 965, 972, 983, 1009, 1025, 1040, 1043, 1052, 1057, 1079, 1096, 1122, 1133, 1136, 1172, 1187, 1212, 1225, 1254, 1265, 1280, 1286, 1296, 1314, 1319, 1327, 1331, 1341, 1347, 1361, 1365, 1373, 1379, 1394, 1400, 1423, 1431, 1432, 1466, 1472, 1474, 1477, 1487, 1490, 1496, 1498, 1506, 1510, 1517, 1535, 1549, 1708, 2976, 2984, 3017, 3021, 3022, 3034, 3042, 3046, 3050, 3056, 3059, 3060, 3075, 3090, 3095, 3105, 3108, 3108, 3111, 3128, 3132, 3151, 3531
Zero-point energy: 976 kJ/mol
Entropy at 298.15 K (vibrations below 60 cm^-1 counted as 60): 607.3 J/(mol K)
Rotational constants (GHz): 0.380, 0.285, 0.227

44
CP(C)[C@@H]1CC[C@@H]2CCNCCC[C@@]21C(=O)c1nnno1 C14H23N4O2P
C 1.44 -1.38 3.79
P 1.93 -0.59 2.21
C 1.95 1.15 2.81
C 0.28 -0.68 1.37
C -0.23 -2.14 1.32
C -1.16 -2.22 0.10
C -1.23 -0.79 -0.48
C -1.68 -0.82 -1.94
C -1.66 0.53 -2.65
N -0.47 1.32 -2.33
C 0.80 0.91 -2.92
C 1.28 -0.46 -2.47
C 1.33 -0.71 -0.95
C 0.15 -0.19 -0.11
C 0.22 1.33 -0.11
O 1.26 1.95 -0.17
C -1.00 2.13 0.29
N -1.87 1.87 1.21
N -2.68 2.99 1.25
N -2.31 3.85 0.42
O -1.17 3.32 -0.25
H 2.24 -1.22 4.52
H 0.52 -0.96 4.20
H 1.32 -2.46 3.67
H 2.21 1.83 2.00
H 2.72 1.23 3.58
H 1.00 1.44 3.25
H -0.43 -0.10 1.97
H 0.61 -2.83 1.21
H -0.74 -2.40 2.24
H -2.15 -2.58 0.35
H -0.75 -2.89 -0.66
H -1.97 -0.24 0.10
H -1.10 -1.55 -2.49
H -2.71 -1.18 -1.96
H -1.77 0.38 -3.73
H -2.51 1.13 -2.32
H -0.63 2.29 -2.54
H 1.53 1.66 -2.62
H 0.75 0.92 -4.02
H 0.70 -1.23 -2.96
H 2.30 -0.58 -2.85
H 1.44 -1.78 -0.78
H 2.23 -0.25 -0.55

### CP(C)[C@@H]1CC[C@@H]2CCNCCC[C@]21C(=O)c1nnno1, C14H23N4O2P

Frequencies (harmonic, cm-1): 30, 43, 67, 85, 94, 103, 124, 147, 179, 181, 192, 208, 220, 222, 225, 232, 259, 265, 288, 300, 337, 353, 376, 394, 424, 458, 479, 508, 518, 550, 567, 660, 679, 684, 689, 716, 721, 736, 763, 772, 795, 831, 841, 856, 876, 882, 900, 909, 921, 934, 966, 968, 975, 993, 1007, 1022, 1033, 1043, 1055, 1064, 1085, 1100, 1109, 1131, 1150, 1174, 1180, 1200, 1238, 1240, 1258, 1265, 1290, 1296, 1305, 1315, 1320, 1330, 1332, 1349, 1359, 1361, 1380, 1388, 1395, 1404, 1408, 1415, 1428, 1467, 1470, 1479, 1481, 1482, 1484, 1493, 1496, 1504, 1508, 1515, 1520, 1554, 1714, 2980, 2992, 3011, 3028, 3029, 3035, 3036, 3039, 3047, 3052, 3068, 3072, 3076, 3082, 3093, 3097, 3108, 3115, 3116, 3121, 3135, 3140, 3555
Zero-point energy: 976 kJ/mol
Entropy at 298.15 K (vibrations below 60 cm^-1 counted as 60): 604.9 J/(mol K)
Rotational constants (GHz): 0.393, 0.293, 0.237

44
CP(C)[C@@H]1CC[C@@H]2CCNCCC[C@]21C(=O)c1nnno1 C14H23N4O2P
C -1.49 -4.06 -0.32
P -0.58 -2.83 0.70
C 1.13 -3.30 0.20
C -0.96 -1.33 -0.33
C -0.58 -1.32 -1.81
C -0.74 0.15 -2.25
C -0.77 1.02 -0.96
C 0.10 2.27 -1.17
C 0.30 3.17 0.04
N 0.81 2.40 1.17
C -0.05 2.35 2.35
C -1.42 1.79 2.00
C -1.42 0.37 1.45
C -0.51 0.06 0.25
C 0.91 -0.03 0.79
O 1.16 -0.45 1.90
C 2.12 0.18 -0.10
N 2.32 -0.23 -1.31
N 3.63 0.11 -1.58
N 4.16 0.68 -0.60
O 3.19 0.75 0.43
H -1.16 -4.09 -1.36
H -1.35 -5.05 0.12
H -2.56 -3.84 -0.30
H 1.29 -4.32 0.56
H 1.86 -2.66 0.70
H 1.29 -3.28 -0.87
H -2.05 -1.29 -0.28
H 0.45 -1.63 -1.96
H -1.21 -1.99 -2.39
H 0.08 0.45 -2.90
H -1.67 0.29 -2.81
H -1.79 1.36 -0.81
H -0.36 2.85 -1.97
H 1.08 1.97 -1.55
H -0.62 3.68 0.31
H 1.02 3.96 -0.23
H 1.74 2.71 1.44
H 0.43 1.71 3.08
H -0.18 3.35 2.80
H -1.92 2.46 1.29
H -2.03 1.81 2.90
H -1.17 -0.34 2.25
H -2.45 0.14 1.14

### CP(C)[C@@H]1CC[C@H]2CCNCCC[C@@]21C(=O)c1nnno1, C14H23N4O2P

Frequencies (harmonic, cm-1): 44, 53, 59, 87, 95, 122, 128, 160, 169, 196, 203, 216, 220, 238, 244, 253, 268, 273, 290, 302, 319, 353, 363, 394, 399, 449, 491, 502, 546, 553, 566, 618, 652, 685, 690, 698, 725, 730, 766, 798, 809, 832, 835, 870, 877, 890, 897, 917, 925, 940, 962, 967, 969, 998, 1000, 1012, 1020, 1035, 1048, 1066, 1077, 1097, 1114, 1137, 1146, 1163, 1182, 1194, 1217, 1235, 1254, 1262, 1290, 1297, 1316, 1321, 1328, 1333, 1334, 1356, 1362, 1367, 1384, 1385, 1388, 1402, 1408, 1412, 1434, 1466, 1468, 1472, 1476, 1481, 1484, 1493, 1496, 1503, 1506, 1508, 1516, 1548, 1714, 2981, 3012, 3015, 3020, 3023, 3026, 3026, 3035, 3044, 3047, 3050, 3070, 3071, 3083, 3088, 3098, 3103, 3107, 3108, 3109, 3130, 3144, 3557
Zero-point energy: 975 kJ/mol
Entropy at 298.15 K (vibrations below 60 cm^-1 counted as 60): 601.5 J/(mol K)
Rotational constants (GHz): 0.398, 0.272, 0.231

44
CP(C)[C@@H]1CC[C@H]2CCNCCC[C@@]21C(=O)c1nnno1 C14H23N4O2P
C -2.15 -2.30 1.74
P -0.61 -2.85 0.91
C -1.36 -4.09 -0.22
C -0.36 -1.50 -0.34
C 0.56 -1.94 -1.48
C 0.91 -0.63 -2.17
C 1.20 0.32 -1.01
C 1.22 1.78 -1.47
C 1.51 2.80 -0.37
N 0.59 2.61 0.75
C 1.19 2.19 2.01
C 1.93 0.87 1.88
C 1.07 -0.32 1.45
C 0.26 -0.13 0.16
C -0.92 0.77 0.50
O -1.47 0.78 1.59
C -1.69 1.44 -0.62
N -2.10 0.90 -1.73
N -2.84 1.90 -2.32
N -2.87 2.94 -1.63
O -2.11 2.68 -0.46
H -2.53 -3.13 2.34
H -1.95 -1.46 2.40
H -2.92 -2.00 1.02
H -0.60 -4.55 -0.85
H -2.14 -3.65 -0.85
H -1.81 -4.88 0.39
H -1.34 -1.28 -0.79
H 1.47 -2.41 -1.07
H 0.08 -2.66 -2.14
H 1.76 -0.71 -2.85
H 0.05 -0.28 -2.74
H 2.21 0.09 -0.66
H 1.99 1.87 -2.25
H 0.28 2.04 -1.96
H 1.41 3.80 -0.78
H 2.55 2.70 -0.03
H 0.02 3.43 0.89
H 1.89 2.95 2.40
H 0.38 2.09 2.73
H 2.37 0.64 2.85
H 2.77 0.99 1.19
H 1.72 -1.19 1.31
H 0.39 -0.59 2.26

### C#Cc1ccc(S)c(CO)c1OC(=O)c1c[nH]cn1, C13H10N2O3S

Frequencies (harmonic, cm-1): 25, 46, 52, 78, 94, 107, 138, 160, 164, 202, 206, 246, 258, 319, 337, 361, 377, 402, 410, 448, 481, 527, 548, 556, 561, 596, 615, 639, 641, 652, 662, 674, 707, 771, 778, 816, 838, 854, 858, 885, 940, 946, 967, 973, 988, 1008, 1068, 1085, 1122, 1144, 1166, 1208, 1225, 1243, 1247, 1277, 1306, 1360, 1372, 1380, 1440, 1449, 1457, 1499, 1522, 1540, 1575, 1599, 1643, 1806, 2165, 2674, 3056, 3104, 3194, 3212, 3267, 3292, 3462, 3671, 3760
Zero-point energy: 547 kJ/mol
Entropy at 298.15 K (vibrations below 60 cm^-1 counted as 60): 553.1 J/(mol K)
Rotational constants (GHz): 0.627, 0.226, 0.176

29
C#Cc1ccc(S)c(CO)c1OC(=O)c1c[nH]cn1 C13H10N2O3S
C -2.07 -2.15 -2.24
C -1.20 -2.14 -1.40
C -0.18 -2.15 -0.39
C 0.23 -3.34 0.20
C 1.18 -3.33 1.21
C 1.75 -2.13 1.63
S 2.95 -2.20 2.92
C 1.40 -0.92 1.01
C 2.04 0.38 1.42
O 1.63 0.80 2.71
C 0.41 -0.96 0.03
O 0.00 0.20 -0.62
C -0.71 1.11 0.10
O -0.87 1.04 1.29
C -1.20 2.16 -0.78
C -1.12 2.20 -2.15
N -1.73 3.37 -2.51
C -2.15 3.98 -1.35
N -1.85 3.28 -0.30
H -2.84 -2.16 -2.97
H -0.22 -4.27 -0.11
H 1.47 -4.25 1.70
H 2.65 -1.01 3.45
H 1.86 1.15 0.67
H 3.12 0.23 1.48
H 0.68 0.94 2.65
H -0.70 1.52 -2.86
H -1.85 3.72 -3.44
H -2.67 4.92 -1.36

### CCO[C@@H]1C[C@@H]2C[C@]2([C@](C)(OCNN)c2nccnn2)[C@@H]1B(O)O, C14H24BN5O4

Frequencies (harmonic, cm-1): 31, 44, 46, 52, 60, 71, 84, 92, 110, 120, 127, 137, 174, 179, 200, 209, 219, 234, 258, 273, 298, 306, 317, 324, 345, 367, 371, 380, 403, 415, 432, 455, 472, 482, 500, 552, 557, 590, 622, 636, 663, 672, 737, 776, 792, 800, 813, 824, 825, 860, 868, 887, 911, 921, 933, 951, 961, 965, 983, 994, 1003, 1012, 1014, 1029, 1039, 1046, 1062, 1070, 1075, 1092, 1096, 1109, 1112, 1133, 1138, 1146, 1161, 1194, 1196, 1199, 1209, 1220, 1235, 1250, 1276, 1313, 1314, 1319, 1324, 1339, 1351, 1357, 1384, 1388, 1394, 1401, 1408, 1409, 1416, 1420, 1422, 1442, 1480, 1490, 1493, 1494, 1500, 1503, 1514, 1518, 1524, 1576, 1598, 1684, 3015, 3018, 3030, 3041, 3044, 3052, 3058, 3076, 3082, 3087, 3120, 3127, 3131, 3156, 3166, 3170, 3192, 3202, 3252, 3452, 3538, 3559, 3862, 3872
Zero-point energy: 1052 kJ/mol
Entropy at 298.15 K (vibrations below 60 cm^-1 counted as 60): 683.3 J/(mol K)
Rotational constants (GHz): 0.390, 0.188, 0.150

48
CCO[C@@H]1C[C@@H]2C[C@]2([C@](C)(OCNN)c2nccnn2)[C@@H]1B(O)O C14H24BN5O4
C -1.93 4.32 -2.32
C -0.62 3.61 -2.57
O -0.55 2.36 -1.89
C -0.12 2.47 -0.54
C 1.41 2.47 -0.42
C 1.80 1.02 -0.24
C 1.18 0.00 -1.16
C 0.57 0.25 0.19
C 0.67 -0.84 1.26
C 0.58 -0.25 2.67
O 1.92 -1.47 1.06
C 2.28 -2.49 1.99
N 3.25 -3.36 1.41
N 2.81 -3.99 0.21
C -0.46 -1.83 0.99
N -0.24 -2.76 0.05
C -1.28 -3.52 -0.23
C -2.50 -3.34 0.42
N -2.65 -2.41 1.35
N -1.60 -1.64 1.64
C -0.61 1.22 0.23
B -2.00 0.78 -0.37
O -2.10 -0.36 -1.13
O -3.06 1.59 -0.08
H -1.95 5.27 -2.85
H -2.76 3.70 -2.66
H -2.08 4.52 -1.26
H 0.23 4.24 -2.27
H -0.50 3.39 -3.63
H -0.56 3.37 -0.10
H 1.86 2.94 -1.29
H 1.71 3.04 0.46
H 2.76 0.78 0.19
H 1.72 -0.92 -1.27
H 0.63 0.34 -2.02
H 1.40 0.45 2.80
H -0.36 0.26 2.83
H 0.66 -1.03 3.42
H 2.71 -2.05 2.89
H 1.39 -3.08 2.26
H 4.08 -2.83 1.19
H 2.39 -4.87 0.47
H 2.09 -3.42 -0.22
H -1.15 -4.30 -0.98
H -3.36 -3.95 0.20
H -0.78 1.54 1.26
H -2.97 -0.52 -1.48
H -3.90 1.32 -0.46